# Computed bond dissociation enthalpy by substituent (gas phase, 298.15 K, machine-learned potential, ±0.5 kcal/mol)

{"substituent": "tert-butyl", "molecule": "CC(C)(C)c1cccc(C(C)(C)C)c1", "product": "CC(C)(C)c1[c]c(C(C)(C)C)ccc1 + [H]", "bond_dissociation_enthalpy_kcal_per_mol": 109.8}
{"substituent": "methylthio", "molecule": "CSc1cccc(C(C)(C)C)c1", "product": "CSc1[c]c(C(C)(C)C)ccc1 + [H]", "bond_dissociation_enthalpy_kcal_per_mol": 109.8}
{"substituent": "cyclopropyl", "molecule": "CC(C)(C)c1cccc(C2CC2)c1", "product": "CC(C)(C)c1[c]c(C2CC2)ccc1 + [H]", "bond_dissociation_enthalpy_kcal_per_mol": 110.6}
{"substituent": "4-chlorophenyl", "molecule": "CC(C)(C)c1cccc(-c2ccc(Cl)cc2)c1", "product": "CC(C)(C)c1[c]c(-c2ccc(Cl)cc2)ccc1 + [H]", "bond_dissociation_enthalpy_kcal_per_mol": 111.1}
{"substituent": "methoxy", "molecule": "COc1cccc(C(C)(C)C)c1", "product": "COc1[c]c(C(C)(C)C)ccc1 + [H]", "bond_dissociation_enthalpy_kcal_per_mol": 111.2}
{"substituent": "H", "molecule": "CC(C)(C)c1ccccc1 (tert-butylbenzene)", "product": "CC(C)(C)c1[c]cccc1 + [H]", "bond_dissociation_enthalpy_kcal_per_mol": 111.2}
{"substituent": "acetamido", "molecule": "CC(=O)Nc1cccc(C(C)(C)C)c1", "product": "CC(=O)Nc1[c]c(C(C)(C)C)ccc1 + [H]", "bond_dissociation_enthalpy_kcal_per_mol": 111.7}
{"substituent": "chloromethyl", "molecule": "CC(C)(C)c1cccc(CCl)c1", "product": "CC(C)(C)c1[c]c(CCl)ccc1 + [H]", "bond_dissociation_enthalpy_kcal_per_mol": 111.8}
{"substituent": "amino", "molecule": "CC(C)(C)c1cccc(N)c1", "product": "CC(C)(C)c1[c]c(N)ccc1 + [H]", "bond_dissociation_enthalpy_kcal_per_mol": 111.8}
{"substituent": "acetoxy", "molecule": "CC(=O)Oc1cccc(C(C)(C)C)c1", "product": "CC(=O)Oc1[c]c(C(C)(C)C)ccc1 + [H]", "bond_dissociation_enthalpy_kcal_per_mol": 112.0}
{"substituent": "formyl", "molecule": "CC(C)(C)c1cccc(C=O)c1", "product": "CC(C)(C)c1[c]c(C=O)ccc1 + [H]", "bond_dissociation_enthalpy_kcal_per_mol": 113.5}
{"substituent": "fluoro", "molecule": "CC(C)(C)c1cccc(F)c1", "product": "CC(C)(C)c1[c]c(F)ccc1 + [H]", "bond_dissociation_enthalpy_kcal_per_mol": 113.9}

{"substituent": "methylthio", "molecule": "CSCNC(=O)NCC=O", "product": "CSCNC([NH])=O + [CH2]C=O", "bond_dissociation_enthalpy_kcal_per_mol": 83.8}
{"substituent": "isopropyl", "molecule": "CC(C)CNC(=O)NCC=O", "product": "CC(C)CNC([NH])=O + [CH2]C=O", "bond_dissociation_enthalpy_kcal_per_mol": 83.8}
{"substituent": "tert-butyl", "molecule": "CC(C)(C)CNC(=O)NCC=O", "product": "CC(C)(C)CNC([NH])=O + [CH2]C=O", "bond_dissociation_enthalpy_kcal_per_mol": 84.0}
{"substituent": "H", "molecule": "CNC(=O)NCC=O", "product": "CNC([NH])=O + [CH2]C=O", "bond_dissociation_enthalpy_kcal_per_mol": 84.1}
{"substituent": "methyl", "molecule": "CCNC(=O)NCC=O", "product": "CCNC([NH])=O + [CH2]C=O", "bond_dissociation_enthalpy_kcal_per_mol": 84.1}
{"substituent": "cyclopropyl", "molecule": "O=CCNC(=O)NCC1CC1", "product": "[CH2]C=O + [NH]C(=O)NCC1CC1", "bond_dissociation_enthalpy_kcal_per_mol": 84.3}
{"substituent": "vinyl", "molecule": "C=CCNC(=O)NCC=O", "product": "C=CCNC([NH])=O + [CH2]C=O", "bond_dissociation_enthalpy_kcal_per_mol": 84.6}
{"substituent": "carbamoyl", "molecule": "NC(=O)CNC(=O)NCC=O", "product": "[NH]C(=O)NCC(N)=O + [CH2]C=O", "bond_dissociation_enthalpy_kcal_per_mol": 85.0}
{"substituent": "carboxy", "molecule": "O=CCNC(=O)NCC(=O)O", "product": "[CH2]C=O + [NH]C(=O)NCC(=O)O", "bond_dissociation_enthalpy_kcal_per_mol": 85.2}
{"substituent": "formyl", "molecule": "O=CCNC(=O)NCC=O", "product": "[CH2]C=O + [NH]C(=O)NCC=O", "bond_dissociation_enthalpy_kcal_per_mol": 85.2}
{"substituent": "aminomethyl", "molecule": "NCCNC(=O)NCC=O", "product": "[NH]C(=O)NCCN + [CH2]C=O", "bond_dissociation_enthalpy_kcal_per_mol": 85.2}
{"substituent": "mercapto", "molecule": "O=CCNC(=O)NCS", "product": "[CH2]C=O + [NH]C(=O)NCS", "bond_dissociation_enthalpy_kcal_per_mol": 85.4}
{"substituent": "methoxy", "molecule": "COCNC(=O)NCC=O", "product": "COCNC([NH])=O + [CH2]C=O", "bond_dissociation_enthalpy_kcal_per_mol": 85.5}
{"substituent": "acetamido", "molecule": "CC(=O)NCNC(=O)NCC=O", "product": "CC(=O)NCNC([NH])=O + [CH2]C=O", "bond_dissociation_enthalpy_kcal_per_mol": 85.8}
{"substituent": "hydroxy", "molecule": "O=CCNC(=O)NCO", "product": "[CH2]C=O + [NH]C(=O)NCO", "bond_dissociation_enthalpy_kcal_per_mol": 85.9}
{"substituent": "acetoxy", "molecule": "CC(=O)OCNC(=O)NCC=O", "product": "CC(=O)OCNC([NH])=O + [CH2]C=O", "bond_dissociation_enthalpy_kcal_per_mol": 86.1}
{"substituent": "hydroxymethyl", "molecule": "O=CCNC(=O)NCCO", "product": "[CH2]C=O + [NH]C(=O)NCCO", "bond_dissociation_enthalpy_kcal_per_mol": 86.1}
{"substituent": "bromo", "molecule": "O=CCNC(=O)NCBr", "product": "[CH2]C=O + [NH]C(=O)NCBr", "bond_dissociation_enthalpy_kcal_per_mol": 86.2}
{"substituent": "chloro", "molecule": "O=CCNC(=O)NCCl", "product": "[CH2]C=O + [NH]C(=O)NCCl", "bond_dissociation_enthalpy_kcal_per_mol": 86.2}
{"substituent": "nitro", "molecule": "O=CCNC(=O)NC[N+](=O)[O-]", "product": "[CH2]C=O + [NH]C(=O)NC[N+](=O)[O-]", "bond_dissociation_enthalpy_kcal_per_mol": 87.2}

{"substituent": "vinyl", "molecule": "C=CCCCCCS", "product": "C=C[CH]CCCCS + [H]", "bond_dissociation_enthalpy_kcal_per_mol": 85.4}
{"substituent": "formyl", "molecule": "O=CCCCCCS", "product": "O=C[CH]CCCCS + [H]", "bond_dissociation_enthalpy_kcal_per_mol": 90.2}
{"substituent": "amino", "molecule": "NCCCCCS", "product": "N[CH]CCCCS + [H]", "bond_dissociation_enthalpy_kcal_per_mol": 91.9}
{"substituent": "dimethylamino", "molecule": "CN(C)CCCCCS", "product": "CN(C)[CH]CCCCS + [H]", "bond_dissociation_enthalpy_kcal_per_mol": 92.1}
{"substituent": "methylthio", "molecule": "CSCCCCCS", "product": "CS[CH]CCCCS + [H]", "bond_dissociation_enthalpy_kcal_per_mol": 92.8}
{"substituent": "cyano", "molecule": "N#CCCCCCS", "product": "N#C[CH]CCCCS + [H]", "bond_dissociation_enthalpy_kcal_per_mol": 93.4}
{"substituent": "mercapto", "molecule": "SCCCCCS", "product": "S[CH]CCCCS + [H]", "bond_dissociation_enthalpy_kcal_per_mol": 93.7}
{"substituent": "methoxycarbonyl", "molecule": "COC(=O)CCCCCS", "product": "COC(=O)[CH]CCCCS + [H]", "bond_dissociation_enthalpy_kcal_per_mol": 94.2}
{"substituent": "carboxy", "molecule": "O=C(O)CCCCCS", "product": "O=C(O)[CH]CCCCS + [H]", "bond_dissociation_enthalpy_kcal_per_mol": 94.2}
{"substituent": "hydroxy", "molecule": "OCCCCCS", "product": "O[CH]CCCCS + [H]", "bond_dissociation_enthalpy_kcal_per_mol": 95.0}
{"substituent": "methoxy", "molecule": "COCCCCCS", "product": "CO[CH]CCCCS + [H]", "bond_dissociation_enthalpy_kcal_per_mol": 95.2}
{"substituent": "nitro", "molecule": "O=[N+]([O-])CCCCCS", "product": "O=[N+]([O-])[CH]CCCCS + [H]", "bond_dissociation_enthalpy_kcal_per_mol": 96.5}
{"substituent": "methyl", "molecule": "CCCCCCS", "product": "C[CH]CCCCS + [H]", "bond_dissociation_enthalpy_kcal_per_mol": 98.7}
{"substituent": "hydroxymethyl", "molecule": "OCCCCCCS", "product": "OC[CH]CCCCS + [H]", "bond_dissociation_enthalpy_kcal_per_mol": 98.9}
{"substituent": "benzyl", "molecule": "SCCCCCCc1ccccc1", "product": "SCCCC[CH]Cc1ccccc1 + [H]", "bond_dissociation_enthalpy_kcal_per_mol": 98.9}
{"substituent": "ethyl", "molecule": "CCCCCCCS", "product": "CC[CH]CCCCS + [H]", "bond_dissociation_enthalpy_kcal_per_mol": 99.2}
{"substituent": "aminomethyl", "molecule": "NCCCCCCS", "product": "NC[CH]CCCCS + [H]", "bond_dissociation_enthalpy_kcal_per_mol": 99.2}
{"substituent": "tert-butyl", "molecule": "CC(C)(C)CCCCCS", "product": "CC(C)(C)[CH]CCCCS + [H]", "bond_dissociation_enthalpy_kcal_per_mol": 99.4}
{"substituent": "methylsulfonyl", "molecule": "CS(=O)(=O)CCCCCS", "product": "CS(=O)(=O)[CH]CCCCS + [H]", "bond_dissociation_enthalpy_kcal_per_mol": 99.8}
{"substituent": "trifluoromethyl", "molecule": "FC(F)(F)CCCCCS", "product": "FC(F)(F)[CH]CCCCS + [H]", "bond_dissociation_enthalpy_kcal_per_mol": 102.1}